Bond strengths (computed, gas phase, 298.15 K, ±1.8 kJ/mol)

C=CC(O)CC(=O)O:

bond	radicals formed	bond dissociation enthalpy (kJ/mol)
C-H	[CH]=CC(O)CC(=O)O + hydrogen atom ([H])	464.7
O-H	C=CC(O)CC([O])=O + hydrogen atom ([H])	464.3
C-H	C=[C]C(O)CC(=O)O + hydrogen atom ([H])	460.0
C-O	C=CC(O)C[C]=O + hydroxyl radical ([OH])	459.7
O-H	C=CC([O])CC(=O)O + hydrogen atom ([H])	454.0
C-H	C=CC(O)[CH]C(=O)O + hydrogen atom ([H])	404.2
C-C	vinyl radical ([CH]=C) + O=C(O)C[CH]O	402.7
C-C	[CH2]C(O)C=C + O=[C]O	397.8
C-H	C=C[C](O)CC(=O)O + hydrogen atom ([H])	345.8
C-O	C=C[CH]CC(=O)O + hydroxyl radical ([OH])	345.3
C-C	C=C[CH]O + [CH2]C(=O)O	288.1

CC1C=COC1:

bond	radicals formed	bond dissociation enthalpy (kJ/mol)
C-H	CC1[C]=COC1 + hydrogen atom ([H])	494.9
C-H	CC1C=[C]OC1 + hydrogen atom ([H])	484.9
C-H	[CH2]C1C=COC1 + hydrogen atom ([H])	424.7
C-H	CC1[CH]OC=C1 + hydrogen atom ([H])	392.3
C-H	C[C]1C=COC1 + hydrogen atom ([H])	338.0
C-C	methyl radical ([CH3]) + [CH]1C=COC1	301.0

O=CCCCCBr:

bond	radicals formed	bond dissociation enthalpy (kJ/mol)
C-H	O=CC[CH]CCBr + hydrogen atom ([H])	419.5
C-H	O=CCCC[CH]Br + hydrogen atom ([H])	412.0
C-H	O=CCC[CH]CBr + hydrogen atom ([H])	402.2
C-H	O=C[CH]CCCBr + hydrogen atom ([H])	380.6
C-C	[CH2]CCC=O + [CH2]Br	377.3
C-H	O=[C]CCCCBr + hydrogen atom ([H])	374.4
C-C	[CH2]CC=O + [CH2]CBr	365.9
C-C	formyl radical ([CH]=O) + [CH2]CCCBr	351.1
C-C	[CH2]C=O + [CH2]CCBr	348.3
C-Br	[CH2]CCCC=O + bromine atom ([Br])	300.5

carboxymethylcyclopentane (O=C(O)CC1CCCC1):

bond	radicals formed	bond dissociation enthalpy (kJ/mol)
O-H	[O]C(=O)CC1CCCC1 + hydrogen atom ([H])	457.9
C-O	O=[C]CC1CCCC1 + hydroxyl radical ([OH])	457.7
C-H	O=C(O)CC1[CH]CCC1 + hydrogen atom ([H])	404.7
C-H	O=C(O)CC1C[CH]CC1 + hydrogen atom ([H])	402.8
C-H	O=C(O)C[C]1CCCC1 + hydrogen atom ([H])	398.3
C-H	O=C(O)[CH]C1CCCC1 + hydrogen atom ([H])	392.1
C-C	O=[C]O + [CH2]C1CCCC1	390.0
C-C	[CH2]C(=O)O + [CH]1CCCC1	346.9

[C-]#[N+]CCC(=O)O:

bond	radicals formed	bond dissociation enthalpy (kJ/mol)
O-H	[C-]#[N+]CCC([O])=O + hydrogen atom ([H])	467.2
C-O	[C-]#[N+]CC[C]=O + hydroxyl radical ([OH])	461.0
C-H	[C-]#[N+]C[CH]C(=O)O + hydrogen atom ([H])	403.6
C-H	[C-]#[N+][CH]CC(=O)O + hydrogen atom ([H])	392.8
C-C	[C-]#[N+]C[CH2] + O=[C]O	391.1
C-C	[C-]#[N+][CH2] + [CH2]C(=O)O	336.3

NC=CCO:

bond	radicals formed	bond dissociation enthalpy (kJ/mol)
C-H	NC=[C]CO + hydrogen atom ([H])	468.0
C-H	N[C]=CCO + hydrogen atom ([H])	452.3
O-H	NC=CC[O] + hydrogen atom ([H])	436.1
C-N	amino radical ([NH2]) + [CH]=CCO	433.0
C-C	[CH]=CN + [CH2]O	418.9
N-H	[NH]C=CCO + hydrogen atom ([H])	373.0
C-H	NC=C[CH]O + hydrogen atom ([H])	335.2
C-O	[CH2]C=CN + hydroxyl radical ([OH])	325.6

O=CCC(=S)CF:

bond	radicals formed	bond dissociation enthalpy (kJ/mol)
C-F	[CH2]C(=S)CC=O + fluorine atom ([F])	389.7
C-H	O=[C]CC(=S)CF + hydrogen atom ([H])	371.7
C-C	O=CC[C]=S + [CH2]F	355.6
C-H	O=C[CH]C(=S)CF + hydrogen atom ([H])	345.1
C-H	O=CCC(=S)[CH]F + hydrogen atom ([H])	329.7
C-C	[CH2]C=O + FC[C]=S	319.8
C-C	formyl radical ([CH]=O) + [CH2]C(=S)CF	265.1

CC#CC(CS)CC=O:

bond	radicals formed	bond dissociation enthalpy (kJ/mol)
C-C	methyl radical ([CH3]) + [C]#CC(CS)CC=O	525.9
C-C	[C]#CC + O=CC[CH]CS	512.8
C-H	CC#CC([CH]S)CC=O + hydrogen atom ([H])	396.4
C-H	CC#CC([CH]C=O)CS + hydrogen atom ([H])	386.4
C-H	[CH2]C#CC(CS)CC=O + hydrogen atom ([H])	381.0
C-H	CC#CC(CS)C[C]=O + hydrogen atom ([H])	375.0
S-H	CC#CC(C[S])CC=O + hydrogen atom ([H])	367.0
C-H	CC#C[C](CS)CC=O + hydrogen atom ([H])	365.4
C-C	[CH2]C(C#CC)CS + formyl radical ([CH]=O)	358.4
C-S	[CH2]C(C#CC)CC=O + sulfanyl radical ([SH])	322.2
C-C	CC#C[CH]CC=O + [CH2]S	305.9
C-C	CC#C[CH]CS + [CH2]C=O	298.4